Molecules relaxed and distorted: computed positions (Å); atoms in the order of the SMILES, hydrogens last

C=C/C=C(/C(=C)C)C(=O)c1ccccc1

9648 meV higher:
atom,x (Å),y (Å),z (Å)
C1,-3.128,-0.066,2.375
C2,-2.373,-0.132,1.385
C3,-1.926,0.622,0.393
C4,-0.990,0.407,-0.675
C5,-0.609,1.485,-1.567
C6,0.277,1.173,-2.519
C7,-1.181,2.969,-1.146
C8,-0.269,-0.983,-0.818
O9,-1.065,-1.760,-1.504
C10,0.844,-1.125,0.004
C11,1.538,-2.399,-0.079
C12,2.701,-2.768,0.242
C13,3.472,-1.662,1.181
C14,2.778,-0.475,1.359
C15,1.402,-0.213,0.806
H16,-3.553,0.824,2.283
H17,-3.412,-0.848,3.068
H18,-1.836,-1.340,1.219
H19,-2.474,1.631,0.518
H20,0.714,0.275,-2.865
H21,0.635,2.136,-3.163
H22,-0.504,3.646,-2.108
H23,-1.126,3.263,-0.265
H24,-2.287,3.006,-1.471
H25,1.156,-3.053,-0.922
H26,3.236,-3.516,0.307
H27,4.315,-1.831,1.617
H28,3.212,0.452,1.906
H29,0.988,0.572,0.781

Relaxed:
atom,x (Å),y (Å),z (Å)
C1,-3.210,-0.113,2.304
C2,-2.326,-0.349,1.325
C3,-1.919,0.667,0.374
C4,-1.012,0.480,-0.608
C5,-0.601,1.536,-1.538
C6,0.289,1.288,-2.512
C7,-1.202,2.901,-1.372
C8,-0.383,-0.878,-0.781
O9,-0.926,-1.724,-1.462
C10,0.913,-1.146,-0.095
C11,1.524,-2.389,-0.279
C12,2.729,-2.671,0.347
C13,3.331,-1.712,1.161
C14,2.728,-0.474,1.346
C15,1.519,-0.190,0.719
H16,-3.664,0.862,2.421
H17,-3.496,-0.885,3.002
H18,-1.893,-1.338,1.229
H19,-2.386,1.639,0.484
H20,0.724,0.310,-2.662
H21,0.594,2.072,-3.190
H22,-0.802,3.581,-2.121
H23,-0.989,3.310,-0.384
H24,-2.287,2.867,-1.484
H25,1.038,-3.115,-0.915
H26,3.199,-3.633,0.205
H27,4.270,-1.932,1.648
H28,3.195,0.268,1.977
H29,1.044,0.771,0.863

CO[C@@H](C=O)/C=C\CO

Relaxed:
atom,x (Å),y (Å),z (Å)
C1,0.035,2.504,-1.041
O2,0.125,1.251,-1.691
C3,-0.163,0.179,-0.818
C4,-0.353,-1.028,-1.717
O5,-0.750,-2.100,-1.324
C6,0.965,-0.054,0.158
C7,0.925,-0.684,1.334
C8,-0.240,-1.322,2.030
O9,-1.452,-1.332,1.315
H10,0.223,3.264,-1.793
H11,0.772,2.593,-0.241
H12,-0.963,2.648,-0.618
H13,-1.104,0.348,-0.287
H14,-0.104,-0.858,-2.776
H15,1.919,0.319,-0.197
H16,1.860,-0.770,1.878
H17,-0.434,-0.775,2.956
H18,0.055,-2.335,2.326
H19,-1.315,-1.846,0.508

9123 meV higher:
atom,x (Å),y (Å),z (Å)
C1,-0.055,2.461,-1.037
O2,0.030,1.071,-1.561
C3,-0.251,0.284,-0.783
C4,-0.252,-1.076,-1.872
O5,-0.812,-2.028,-1.358
C6,0.861,-0.047,0.113
C7,0.774,-0.712,1.251
C8,-0.352,-1.250,1.996
O9,-1.432,-1.211,1.362
H10,0.194,3.464,-1.792
H11,0.882,2.469,-0.232
H12,-1.082,2.664,-0.533
H13,-1.021,0.193,-0.451
H14,-0.110,-0.936,-2.790
H15,1.995,0.212,-0.254
H16,1.947,-0.738,2.054
H17,-0.399,-0.840,2.996
H18,0.128,-2.345,2.326
H19,-1.173,-1.869,0.503

CC(=O)[C@@H](O)C(=O)CS(C)(=O)=O

2000 meV higher:
atom,x (Å),y (Å),z (Å)
C1,-1.906,1.634,0.326
C2,-0.644,1.763,0.805
O3,-0.348,2.030,1.967
C4,0.653,1.646,-0.078
O5,1.773,1.980,0.647
C6,0.680,0.450,-0.911
O7,0.087,0.277,-1.933
C8,1.442,-0.663,-0.251
S9,0.346,-1.914,0.508
C10,-0.300,-2.717,-0.858
O11,1.102,-2.704,1.262
O12,-0.773,-1.083,1.176
H13,-1.984,0.942,-0.498
H14,-2.270,2.679,-0.216
H15,-2.687,1.443,1.075
H16,0.469,2.504,-0.860
H17,1.488,2.170,1.565
H18,2.143,-0.384,0.540
H19,2.006,-1.219,-1.022
H20,-0.801,-1.981,-1.552
H21,-1.185,-3.378,-0.426
H22,0.432,-3.306,-1.319

Relaxed:
atom,x (Å),y (Å),z (Å)
C1,-1.960,1.668,0.256
C2,-0.598,1.800,0.854
O3,-0.392,2.042,2.020
C4,0.635,1.738,-0.072
O5,1.790,1.944,0.678
C6,0.694,0.427,-0.846
O7,0.100,0.296,-1.892
C8,1.484,-0.712,-0.240
S9,0.345,-1.873,0.496
C10,-0.346,-2.726,-0.884
O11,1.101,-2.803,1.277
O12,-0.692,-1.089,1.107
H13,-1.979,0.911,-0.523
H14,-2.227,2.624,-0.200
H15,-2.672,1.432,1.038
H16,0.502,2.521,-0.827
H17,1.475,2.102,1.584
H18,2.124,-0.382,0.575
H19,2.066,-1.230,-1.000
H20,-0.750,-1.999,-1.581
H21,-1.132,-3.355,-0.473
H22,0.429,-3.333,-1.343

CSC[C@@H](Br)c1ccc(F)cc1

Relaxed:
atom,x (Å),y (Å),z (Å)
C1,-1.099,-0.058,-2.157
S2,-0.854,-1.824,-1.883
C3,0.816,-1.869,-1.193
C4,0.839,-1.668,0.314
Br5,2.672,-2.040,0.937
C6,0.397,-0.309,0.764
C7,1.127,0.835,0.440
C8,0.661,2.095,0.786
C9,-0.545,2.192,1.461
F10,-0.999,3.408,1.800
C11,-1.291,1.080,1.803
C12,-0.805,-0.175,1.451
H13,-1.994,0.030,-2.767
H14,-0.256,0.358,-2.707
H15,-1.241,0.485,-1.227
H16,1.437,-1.126,-1.695
H17,1.211,-2.855,-1.434
H18,0.236,-2.435,0.794
H19,2.075,0.740,-0.074
H20,1.215,2.991,0.550
H21,-2.223,1.200,2.334
H22,-1.377,-1.057,1.703

2515 meV higher:
atom,x (Å),y (Å),z (Å)
C1,-1.160,-0.064,-2.115
S2,-0.878,-1.849,-1.883
C3,0.773,-1.873,-1.180
C4,0.945,-1.676,0.324
Br5,2.721,-1.962,0.828
C6,0.434,-0.268,0.813
C7,1.153,0.897,0.403
C8,0.638,2.110,0.824
C9,-0.581,2.183,1.513
F10,-1.001,3.367,1.833
C11,-1.276,1.073,1.717
C12,-0.791,-0.246,1.541
H13,-2.094,-0.036,-2.882
H14,-0.233,0.443,-2.773
H15,-1.213,0.450,-1.345
H16,1.467,-1.064,-1.825
H17,1.158,-2.922,-1.246
H18,0.308,-2.498,0.725
H19,2.056,0.769,-0.120
H20,1.260,3.044,0.544
H21,-2.120,1.244,2.358
H22,-1.426,-1.164,1.707

CC(=O)OCC(=O)[C@@H](O)C(N)=O

Relaxed:
atom,x (Å),y (Å),z (Å)
C1,0.732,-0.113,-3.859
C2,0.292,0.357,-2.510
O3,-0.773,0.849,-2.240
O4,1.261,0.163,-1.587
C5,0.881,0.546,-0.275
C6,-0.192,-0.372,0.266
O7,-0.445,-1.446,-0.226
C8,-0.997,0.081,1.480
O9,-1.958,-0.883,1.796
C10,-0.058,0.378,2.651
N11,-0.287,-0.366,3.744
O12,0.812,1.224,2.545
H13,-0.044,0.098,-4.585
H14,1.660,0.381,-4.139
H15,0.926,-1.183,-3.815
H16,0.534,1.577,-0.248
H17,1.767,0.466,0.348
H18,-1.469,1.033,1.219
H19,-1.853,-1.578,1.129
H20,-1.055,-1.011,3.743
H21,0.264,-0.202,4.566

1697 meV higher:
atom,x (Å),y (Å),z (Å)
C1,0.722,-0.105,-3.809
C2,0.309,0.426,-2.485
O3,-0.732,0.831,-2.224
O4,1.242,0.205,-1.599
C5,0.897,0.509,-0.335
C6,-0.223,-0.397,0.282
O7,-0.405,-1.444,-0.228
C8,-1.028,0.118,1.479
O9,-1.961,-0.942,1.788
C10,-0.048,0.314,2.690
N11,-0.353,-0.344,3.726
O12,0.882,1.237,2.579
H13,0.007,0.087,-4.592
H14,1.680,0.387,-4.147
H15,0.931,-1.149,-3.842
H16,0.526,1.546,-0.200
H17,1.823,0.496,0.308
H18,-1.421,1.050,1.192
H19,-1.807,-1.568,1.051
H20,-1.022,-0.972,3.818
H21,0.319,-0.226,4.618

O=C(O)CC/C(CO)=N\O

273 meV higher:
atom,x (Å),y (Å),z (Å)
O1,1.734,-0.005,1.030
C2,1.879,0.318,-0.145
O3,3.074,0.290,-0.760
C4,0.776,0.750,-1.063
C5,-0.583,0.885,-0.494
C6,-1.112,-0.378,0.217
C7,-1.496,-0.332,1.638
O8,-0.628,0.447,2.440
N9,-1.293,-1.510,-0.383
O10,-0.994,-1.431,-1.773
H11,3.720,-0.022,-0.076
H12,1.101,1.711,-1.538
H13,0.813,0.000,-1.922
H14,-0.619,1.649,0.292
H15,-1.308,1.122,-1.263
H16,-1.598,-1.408,2.006
H17,-2.479,0.117,1.735
H18,0.244,0.193,2.203
H19,-1.240,-2.345,-2.061

Relaxed:
atom,x (Å),y (Å),z (Å)
O1,1.747,-0.012,1.017
C2,1.880,0.308,-0.140
O3,3.080,0.297,-0.742
C4,0.800,0.745,-1.086
C5,-0.590,0.857,-0.466
C6,-1.101,-0.396,0.188
C7,-1.513,-0.364,1.638
O8,-0.652,0.401,2.447
N9,-1.301,-1.511,-0.405
O10,-1.007,-1.426,-1.782
H11,3.716,-0.006,-0.081
H12,1.105,1.705,-1.501
H13,0.801,0.035,-1.910
H14,-0.602,1.651,0.278
H15,-1.282,1.128,-1.265
H16,-1.614,-1.392,1.989
H17,-2.493,0.113,1.705
H18,0.254,0.177,2.201
H19,-1.229,-2.310,-2.085